Calculated isomers of C10H12N2O4S (gas phase, 298.15 K, machine-learned potential, ±1.1 kJ/mol)

| isomer | relative enthalpy (kJ/mol) |
| --- | --- |
| CS(=O)(=O)/C=N/OC(=O)Cc1ccc(N)cc1 | 0 |
| CS(=O)(=O)/C=N\OC(=O)Cc1ccc(N)cc1 | 1 |